**Computed conformers of OCCC=C=CCCO (gas phase, atoms numbered as in the SMILES, hydrogens last, ±0.004 eV)**

conformer	shape	relative energy (eV)
1	H10-O1-C2-C3 -70°; O1-C2-C3-C4 74°; C2-C3-C4-C5 6°; C5-C6-C7-C8 3°; C6-C7-C8-O9 72°; hydrogen bond O1-H···O9 1.92 Å	0.000
2	H10-O1-C2-C3 59°; O1-C2-C3-C4 -72°; C2-C3-C4-C5 102°; C5-C6-C7-C8 -9°; C6-C7-C8-O9 68°; hydrogen bond O1-H···O9 1.92 Å	0.026
3	H10-O1-C2-C3 -75°; O1-C2-C3-C4 68°; C2-C3-C4-C5 -107°; C5-C6-C7-C8 -16°; C6-C7-C8-O9 68°; hydrogen bond O1-H···O9 2.10 Å	0.033
4	H10-O1-C2-C3 44°; O1-C2-C3-C4 -74°; C2-C3-C4-C5 100°; C5-C6-C7-C8 84°; C6-C7-C8-O9 -71°; hydrogen bond O1-H···O9 2.02 Å	0.073
5	H10-O1-C2-C3 -55°; O1-C2-C3-C4 67°; C2-C3-C4-C5 10°; C5-C6-C7-C8 111°; C6-C7-C8-O9 176°	0.137